Computed geometry (isolated molecules, Å, at the energy minimum)

42
C18H18N2O2P2
H -2.3234 2.6980 2.0013
C -0.8415 -0.7194 -0.0156
H 2.5083 -4.9411 0.2404
H -0.1649 2.7831 4.7344
H 1.3332 3.0091 1.0420
H -2.3124 1.8123 3.5143
C 1.6628 -1.6525 -2.6451
N 2.6486 -0.8379 -5.8892
C -1.5691 1.0118 -2.0893
P -2.8253 0.3320 1.7186
H 1.1890 3.3875 3.7812
C -1.9587 1.7842 2.4789
C -2.2467 1.0296 -0.9023
C 0.2857 2.7096 0.9987
H -3.0806 1.7077 -0.7703
H -0.4449 4.0111 3.4823
P -0.1064 1.7659 2.5251
C 0.1326 3.1226 3.7431
H -1.8499 1.6766 -2.8945
C 2.0334 -0.7966 -4.9091
H -1.0558 -0.9617 2.8610
O 0.6590 -3.1463 0.4184
O 2.6612 -3.0385 -0.5789
C -2.1361 -1.0254 2.7352
H 4.1414 -4.2311 0.0848
C 1.2948 -0.7727 -3.6822
H -0.5543 -1.3903 0.7752
C -0.1264 -0.7833 -1.2393
C 1.3793 -2.6820 -0.4299
N -0.4690 1.7324 -5.3878
H -0.3318 3.6050 0.9047
C -0.4899 0.1139 -2.2824
H 0.1489 2.0881 0.1160
C 3.1073 -4.0409 0.3452
H 2.4952 -2.3211 -2.7974
H 3.0261 -3.6722 1.3638
H -2.6087 -0.9734 3.7159
C 0.9705 -1.6745 -1.4577
H -2.3971 -1.9834 2.2874
C 0.2323 0.0959 -3.5059
C -0.1442 0.9934 -4.5573
C -1.8724 0.1744 0.1659

Structure: COC(=O)c1cc(C#N)c(C#N)c2ccc([P@@](C)CP(C)C)cc12

36
C14H20OS
C 0.2051 -0.7594 -2.7819
H -2.6715 -0.4857 1.2255
C 0.7564 -1.9386 0.8760
H 0.6757 -3.8826 0.0298
H 0.7617 2.5686 -3.1004
H -1.2407 0.8717 -0.4176
H -0.8009 0.8008 -3.8541
H 2.4596 -2.6879 -1.1441
C 1.4311 -2.5190 -1.4623
H -0.4794 -1.5295 -3.1165
H 1.2148 -3.2143 -2.2743
H -1.9883 2.3355 0.2352
H -0.0220 -0.4075 2.9060
H 0.9266 0.5396 1.7521
H -0.0657 2.6238 2.6767
O -0.1731 -0.9960 0.9361
H -2.5475 -0.1733 2.9605
S 2.0502 -2.0652 1.8662
H -0.5415 -2.7471 -0.5943
C 1.2652 -1.1033 -1.9422
H -0.2284 2.1776 0.1916
C -1.0151 2.1023 2.8062
C -1.1608 1.6350 0.3555
C 0.9010 1.5468 -2.7768
C 2.1400 -0.1003 -1.5260
C 1.9599 1.2162 -1.9398
H -1.8165 2.8369 2.7271
C -2.5186 0.2909 1.9733
C 0.0224 0.5537 -3.1983
C -1.1936 1.0148 1.7495
C 0.4983 -2.8566 -0.2855
H -1.0400 1.6828 3.8129
C -0.0340 0.0470 1.9138
H 2.9664 -0.3552 -0.8749
H -3.3473 0.9964 1.9072
H 2.6506 1.9811 -1.6121

Structure: CC(C)(C)COC(=S)CCc1ccccc1

26
C10H10N2O3S
H 0.5651 1.0676 -0.5500
N 0.6219 -3.3013 -2.0887
C 0.7952 -2.4028 0.1380
H 0.2704 3.8369 -0.1208
C 0.8498 1.5972 1.5243
C 1.1232 -3.3231 -0.8543
H -1.3512 -0.5865 -1.7293
H -0.1518 3.0479 -1.6835
H 1.8256 -4.1181 -0.6398
O -2.2883 1.5089 -0.8841
H -0.6588 -2.3234 -3.3662
C -0.2520 -2.3272 -2.3634
S -1.4381 2.2027 0.1110
C -0.5344 3.4781 -0.7597
H -1.2439 4.2717 -0.9790
H 1.2746 0.7606 3.4021
C -0.5008 -0.3025 0.8080
H -1.5914 -0.3089 0.8904
H 1.2264 -2.5017 1.1234
O 1.4455 2.6439 1.5823
C -0.6429 -1.3574 -1.4513
C -0.0051 1.0881 0.3781
C 0.0595 -0.4855 2.2115
O -0.0987 -1.4208 2.9489
N 0.8041 0.6449 2.5183
C -0.1040 -1.3893 -0.1659

Structure: C[S@@](=O)[C@H]1C(=O)NC(=O)[C@@H]1c1ccncc1

26
C10H10N2O3S
N -0.2227 -1.1888 3.5480
N 1.4077 -1.1173 -1.9249
H -2.5223 -0.5523 1.1715
C 0.7683 -1.2629 1.3601
S -0.2919 1.8926 -0.0901
H -0.7034 0.8347 -2.1516
C 0.3104 -1.8259 -1.4501
H -0.5297 3.2087 -2.0500
H -2.2356 -0.7816 3.6200
O 0.1585 -3.0116 -1.5526
H 2.2034 -1.5646 -2.3526
C -0.4536 -0.9768 0.7567
C 0.1581 3.2185 -1.2061
H 0.0386 4.1384 -0.6393
C 0.8294 -1.3563 2.7448
O -1.7586 1.9827 0.1022
H 1.1882 3.0844 -1.5266
C -1.3895 -0.9172 2.9596
C 1.3114 0.2533 -1.7898
C -0.5967 -0.8223 -0.7443
H 1.6671 -1.4211 0.7790
H 1.7701 -1.5793 3.2311
C -0.1004 0.5342 -1.2902
H -1.6298 -1.0096 -1.0235
C -1.5560 -0.8014 1.5847
O 2.1792 1.0414 -2.0661

Structure: C[S@@](=O)[C@H]1C(=O)NC(=O)[C@H]1c1ccncc1

31
C14H13NO3
H -0.0280 1.1576 -1.4040
C -2.7138 0.1666 0.0051
O 4.6070 -1.7301 1.4703
C 2.0022 0.4396 0.0695
C -3.6108 -0.8927 0.0543
C 0.8057 0.7973 0.5262
H 4.7971 -2.6563 1.2744
H 1.3390 2.8507 -1.3295
H -1.4849 -3.4346 -0.6810
H 2.8932 0.1592 2.0007
C -0.3681 1.0705 -0.3666
C -3.1687 -2.1907 -0.1957
H 0.1111 -1.5564 -0.7380
H -3.0528 1.1724 0.1941
H 0.6048 0.8427 1.5915
C -0.4560 3.4425 -0.3459
H -1.0725 4.2658 -0.0155
H -4.6516 -0.7183 0.2853
C 3.1445 0.0460 0.9456
H 4.0254 0.6657 0.7662
O -1.0357 2.2665 0.0078
C 3.5468 -1.3886 0.7141
C 0.6845 3.6422 -1.0058
C -0.9340 -1.3667 -0.5302
N -4.8446 -4.1670 -0.1103
C -1.3724 -0.0631 -0.2871
C -4.0951 -3.2847 -0.1472
O 3.0079 -2.1540 -0.0413
H 2.1713 0.3851 -1.0009
H 0.9726 4.6599 -1.2153
C -1.8241 -2.4271 -0.4911

Structure: C=CO[C@@H](/C=C/CC(=O)O)c1ccc(C#N)cc1